Distorted molecules, calculated positions (Å), relaxed positions (Å), forces (eV/Å, ±0.009) and work on the way back, half of force times distance (eV). Atoms in the order of the SMILES, hydrogens last

COC/C(O)=C/C(=O)Cc1ccc(OC)cc1

C1: at (-0.148, 2.978, 0.875); relaxed (-0.177, 2.964, 0.881); force (-1.115, -0.794, -0.084); work (0.021)
O2: at (-0.773, 3.415, -0.338); relaxed (-0.777, 3.380, -0.333); force (0.210, -0.564, 0.821); work (0.012)
C3: at (-2.150, 3.184, -0.299); relaxed (-2.165, 3.195, -0.333); force (-0.467, 0.526, -1.774); work (0.037)
C4: at (-2.588, 1.763, -0.586); relaxed (-2.587, 1.780, -0.612); force (0.808, 0.598, -0.447); work (0.011)
O5: at (-3.863, 1.574, -0.365); relaxed (-3.874, 1.573, -0.365); force (-0.545, -0.046, 0.303); work (0.003)
C6: at (-1.762, 0.811, -1.100); relaxed (-1.752, 0.820, -1.079); force (1.179, 1.521, 0.181); work (0.015)
C7: at (-2.247, -0.480, -1.339); relaxed (-2.240, -0.520, -1.311); force (-0.774, -2.483, 0.280); work (0.051)
O8: at (-3.438, -0.843, -1.141); relaxed (-3.423, -0.831, -1.127); force (0.931, 0.786, -0.214); work (0.010)
C9: at (-1.223, -1.536, -1.767); relaxed (-1.243, -1.562, -1.775); force (-1.164, -1.548, -0.517); work (0.034)
C10: at (-0.051, -1.660, -0.829); relaxed (-0.082, -1.670, -0.821); force (-2.017, -0.256, 0.220); work (0.033)
C11: at (-0.269, -2.166, 0.468); relaxed (-0.279, -2.196, 0.461); force (-0.016, -0.307, -0.258); work (0.006)
C12: at (0.760, -2.257, 1.381); relaxed (0.757, -2.259, 1.373); force (-0.097, 0.469, -0.501); work (0.002)
C13: at (2.032, -1.779, 1.046); relaxed (2.027, -1.791, 1.024); force (-0.634, 0.094, -1.552); work (0.018)
O14: at (2.970, -1.906, 1.986); relaxed (2.980, -1.895, 1.987); force (1.444, 0.291, 0.336); work (0.009)
C15: at (4.303, -1.446, 1.650); relaxed (4.276, -1.440, 1.653); force (-1.439, 1.145, 1.355); work (0.025)
C16: at (2.225, -1.267, -0.253); relaxed (2.243, -1.266, -0.245); force (0.656, 0.096, 0.449); work (0.008)
C17: at (1.173, -1.221, -1.187); relaxed (1.183, -1.209, -1.152); force (1.802, 0.184, 1.192); work (0.031)
H18: at (-0.549, 3.518, 1.723); relaxed (-0.578, 3.534, 1.723); force (-0.080, 0.404, 0.209); work (0.004)
H19: at (0.891, 3.174, 0.778); relaxed (0.887, 3.159, 0.789); force (0.812, 0.023, -0.075); work (-0.002)
H20: at (-0.345, 1.900, 1.098); relaxed (-0.334, 1.899, 1.063); force (0.308, 0.624, -0.464); work (0.010)
H21: at (-2.632, 3.505, 0.603); relaxed (-2.613, 3.500, 0.620); force (-0.072, 0.185, 0.842); work (0.006)
H22: at (-2.568, 3.847, -1.105); relaxed (-2.581, 3.834, -1.113); force (0.159, -0.741, 0.586); work (0.001)
H23: at (-4.048, 0.628, -0.601); relaxed (-4.042, 0.625, -0.603); force (-0.001, -0.187, -0.096); work (0.000)
H24: at (-0.693, 1.066, -1.266); relaxed (-0.717, 1.065, -1.252); force (-1.060, -0.276, 0.151); work (0.014)
H25: at (-0.888, -1.250, -2.768); relaxed (-0.882, -1.271, -2.764); force (0.142, -0.067, 0.043); work (0.001)
H26: at (-1.765, -2.557, -1.877); relaxed (-1.776, -2.507, -1.868); force (0.730, 1.780, 0.230); work (0.042)
H27: at (-1.251, -2.559, 0.728); relaxed (-1.260, -2.556, 0.744); force (0.176, 0.218, -0.045); work (-0.001)
H28: at (0.589, -2.639, 2.358); relaxed (0.610, -2.668, 2.363); force (-0.043, -0.312, 0.604); work (0.006)
H29: at (4.894, -1.622, 2.544); relaxed (4.889, -1.607, 2.533); force (-0.056, 0.163, -0.068); work (0.002)
H30: at (4.697, -1.993, 0.853); relaxed (4.687, -2.001, 0.813); force (0.548, -0.906, -1.329); work (0.027)
H31: at (4.269, -0.368, 1.387); relaxed (4.271, -0.376, 1.411); force (0.126, -0.609, 0.263); work (0.006)
H32: at (3.203, -0.871, -0.544); relaxed (3.214, -0.903, -0.543); force (-0.389, -0.242, 0.089); work (0.002)
H33: at (1.390, -0.810, -2.141); relaxed (1.361, -0.797, -2.138); force (-0.060, 0.227, -0.730); work (0.001)

Sum of the work: 0.444 eV. Energy above the relaxed shape: 0.444 eV

CC(C)(C)c1cccnc1CCO

C1: at (1.721, -1.447, -1.852); relaxed (1.644, -1.471, -1.861); force (-6.522, -0.571, -3.624); work (0.274)
C2: at (0.358, -1.044, -0.952); relaxed (0.407, -1.058, -1.056); force (3.555, 2.564, -6.203); work (0.392)
C3: at (-0.040, -2.229, -0.328); relaxed (-0.004, -2.286, -0.232); force (-1.133, -3.805, 2.613); work (0.213)
C4: at (-0.632, -0.661, -2.125); relaxed (-0.671, -0.703, -2.090); force (0.224, -2.382, 2.812); work (0.095)
C5: at (0.696, 0.133, -0.092); relaxed (0.711, 0.127, -0.129); force (1.651, 0.332, 0.551); work (0.001)
C6: at (2.206, 0.507, 0.012); relaxed (2.026, 0.575, 0.010); force (-5.717, 3.374, 1.848); work (0.627)
C7: at (2.445, 1.690, 0.700); relaxed (2.348, 1.630, 0.851); force (-11.057, -4.559, 0.943); work (0.744)
C8: at (1.342, 2.173, 1.619); relaxed (1.325, 2.232, 1.553); force (9.658, 3.763, -0.661); work (0.051)
N9: at (0.225, 1.825, 1.466); relaxed (0.058, 1.836, 1.443); force (-10.884, -2.871, -0.390); work (0.898)
C10: at (-0.300, 0.854, 0.615); relaxed (-0.264, 0.814, 0.635); force (4.015, -1.254, -0.259); work (0.095)
C11: at (-1.765, 0.501, 0.610); relaxed (-1.747, 0.516, 0.620); force (0.114, 1.700, -1.263); work (0.007)
C12: at (-2.458, 0.847, 1.921); relaxed (-2.457, 0.863, 1.925); force (2.307, 0.469, 0.336); work (0.006)
O13: at (-2.487, 2.238, 2.187); relaxed (-2.591, 2.251, 2.132); force (-2.818, -0.677, -0.291); work (0.150)
H14: at (1.383, -2.285, -2.692); relaxed (1.368, -2.285, -2.530); force (0.691, 1.733, 2.409); work (0.190)
H15: at (1.960, -0.642, -2.502); relaxed (2.022, -0.650, -2.471); force (0.723, 0.929, -0.086); work (0.017)
H16: at (2.429, -1.827, -1.288); relaxed (2.449, -1.832, -1.221); force (3.660, -1.613, 2.553); work (0.126)
H17: at (-0.228, -3.130, -0.976); relaxed (-0.212, -3.123, -0.901); force (0.012, 1.175, 0.458); work (0.021)
H18: at (0.686, -2.532, 0.418); relaxed (0.808, -2.579, 0.435); force (0.636, -0.283, -0.035); work (0.045)
H19: at (-0.860, -2.032, 0.339); relaxed (-0.888, -2.118, 0.377); force (-0.993, -0.363, -0.030); work (0.029)
H20: at (-0.401, 0.128, -2.727); relaxed (-0.360, 0.162, -2.677); force (1.230, 2.149, -1.448); work (0.026)
H21: at (-1.526, -0.420, -1.624); relaxed (-1.636, -0.482, -1.648); force (-1.495, 0.048, -0.030); work (0.081)
H22: at (-0.715, -1.567, -2.698); relaxed (-0.804, -1.544, -2.773); force (-0.432, -0.203, -0.391); work (0.032)
H23: at (2.957, 0.202, -0.604); relaxed (2.820, 0.100, -0.545); force (1.535, -1.559, -1.501); work (-0.070)
H24: at (3.296, 1.956, 0.821); relaxed (3.368, 1.972, 0.952); force (10.288, 3.760, 1.266); work (0.483)
H25: at (1.486, 3.064, 2.347); relaxed (1.510, 3.060, 2.226); force (0.448, -1.567, -1.077); work (0.074)
H26: at (-2.179, 1.084, -0.261); relaxed (-2.216, 1.097, -0.179); force (-0.131, -0.138, 1.010); work (0.043)
H27: at (-1.959, -0.518, 0.289); relaxed (-1.932, -0.531, 0.399); force (0.254, -0.121, 0.516); work (0.033)
H28: at (-1.819, 0.366, 2.737); relaxed (-1.933, 0.390, 2.763); force (-1.466, 0.049, -0.774); work (0.074)
H29: at (-3.471, 0.546, 1.793); relaxed (-3.467, 0.457, 1.893); force (-0.709, -0.499, 0.733); work (0.057)
H30: at (-1.628, 2.566, 2.253); relaxed (-1.683, 2.580, 2.099); force (2.355, 0.421, 0.016); work (-0.063)

Sum of the work: 4.752 eV. Energy above the relaxed shape: 4.602 eV

CC(C)/C=C/C=C/C=C\P(C)C

C1: at (-3.199, 2.051, 3.618); relaxed (-3.180, 2.072, 3.422); force (2.153, -0.047, -8.399); work (0.843)
C2: at (-2.014, 0.871, 3.332); relaxed (-2.145, 0.950, 3.369); force (-4.519, 1.667, 1.307); work (0.386)
C3: at (-2.614, -0.165, 4.524); relaxed (-2.485, -0.134, 4.391); force (3.934, -2.329, -6.118); work (0.624)
C4: at (-2.096, 0.351, 1.853); relaxed (-2.072, 0.370, 1.991); force (6.801, 3.608, 4.315); work (0.414)
C5: at (-1.055, 0.400, 0.997); relaxed (-0.966, 0.328, 1.233); force (2.361, 3.473, 10.264); work (1.191)
C6: at (-0.924, -0.088, -0.192); relaxed (-0.921, -0.238, -0.098); force (-2.503, -3.833, -4.581); work (0.068)
C7: at (0.203, -0.152, -0.853); relaxed (0.198, -0.302, -0.846); force (-2.192, -2.550, -4.139); work (0.182)
C8: at (0.044, -0.864, -2.184); relaxed (0.217, -0.867, -2.179); force (11.175, 3.373, 1.292); work (0.965)
C9: at (1.393, -0.925, -2.907); relaxed (1.296, -0.969, -2.978); force (-11.563, -3.117, -2.101); work (0.704)
P10: at (2.875, -0.594, -2.459); relaxed (2.971, -0.424, -2.535); force (7.335, 5.157, 0.843); work (0.758)
C11: at (3.888, -1.958, -2.997); relaxed (3.886, -1.932, -3.054); force (3.870, -0.549, -0.198); work (-0.005)
C12: at (3.381, 0.683, -4.046); relaxed (3.321, 0.625, -4.005); force (-10.541, -5.721, -2.155); work (0.438)
H13: at (-4.077, 1.712, 3.088); relaxed (-4.169, 1.687, 3.166); force (-0.658, -0.720, 0.466); work (0.057)
H14: at (-2.984, 2.906, 2.566); relaxed (-2.936, 2.868, 2.719); force (-0.247, -1.347, 3.901); work (0.318)
H15: at (-3.439, 2.306, 4.586); relaxed (-3.237, 2.499, 4.423); force (0.160, 1.145, 1.935); work (-0.031)
H16: at (-1.137, 1.470, 3.675); relaxed (-1.164, 1.365, 3.614); force (-0.023, -1.466, -0.576); work (0.095)
H17: at (-1.747, -0.948, 4.248); relaxed (-1.732, -0.921, 4.395); force (-2.056, 0.933, 2.243); work (0.162)
H18: at (-3.597, -0.605, 4.304); relaxed (-3.448, -0.590, 4.156); force (0.432, 0.471, -0.125); work (0.045)
H19: at (-2.585, 0.463, 5.321); relaxed (-2.549, 0.288, 5.394); force (0.394, 0.751, 2.836); work (0.045)
H20: at (-2.939, 0.031, 1.586); relaxed (-2.996, -0.046, 1.595); force (-6.960, -2.628, -2.169); work (0.290)
H21: at (0.013, 0.760, 1.735); relaxed (-0.039, 0.737, 1.625); force (-2.848, -0.773, -2.875); work (0.241)
H22: at (-1.776, -0.764, -0.581); relaxed (-1.851, -0.629, -0.500); force (0.969, 1.595, 0.401); work (0.088)
H23: at (1.078, 0.222, -0.442); relaxed (1.131, 0.084, -0.449); force (1.745, 0.681, -0.021); work (-0.001)
H24: at (-0.617, -1.470, -2.616); relaxed (-0.737, -1.235, -2.547); force (-3.396, -1.590, -1.036); work (-0.019)
H25: at (1.216, -1.420, -3.898); relaxed (1.163, -1.414, -3.962); force (0.345, 0.252, 0.626); work (-0.028)
H26: at (3.743, -2.286, -3.996); relaxed (3.605, -2.250, -4.059); force (-0.612, -0.252, -1.059); work (0.071)
H27: at (5.165, -1.805, -3.024); relaxed (4.957, -1.726, -3.035); force (-3.758, 0.020, 0.660); work (0.388)
H28: at (3.657, -2.778, -2.337); relaxed (3.683, -2.741, -2.354); force (0.254, -0.491, 0.283); work (-0.008)
H29: at (2.697, 1.496, -4.101); relaxed (2.749, 1.548, -3.939); force (-0.341, 0.835, 0.535); work (0.056)
H30: at (4.268, 0.911, -4.023); relaxed (4.381, 0.880, -4.017); force (9.243, 2.386, 0.327); work (0.486)
H31: at (3.095, 0.126, -5.182); relaxed (3.069, 0.115, -4.937); force (1.047, 1.067, 3.316); work (0.387)

Sum of the work: 9.211 eV. Energy above the relaxed shape: 9.848 eV